**Reaction enthalpies from bond strengths (computed, gas phase, 298.15 K, bond dissociation enthalpies in kJ/mol, machine-learned potential, ±2 kJ/mol)**

CCCc1cccc(C(F)(F)F)c1 + chlorine, ClCl → CC(Cl)Cc1cccc(C(F)(F)F)c1 + hydrogen chloride, Cl
Broken: C-H in CCCc1cccc(C(F)(F)F)c1 415, Cl-Cl in chlorine, ClCl 242
Formed: C-Cl in CC(Cl)Cc1cccc(C(F)(F)F)c1 357, H-Cl in hydrogen chloride, Cl 431
ΔH = 657 - 788 = -131 kJ/mol

NCCCC1CC1 + hydrogen chloride, Cl → NC(Cl)CCC1CC1 + hydrogen, [H][H]
Broken: C-H in NCCCC1CC1 385, Cl-H in hydrogen chloride, Cl 431
Formed: C-Cl in NC(Cl)CCC1CC1 350, H-H in hydrogen, [H][H] 435
ΔH = 816 - 785 = 31 kJ/mol

NN1CCN(c2ccccc2)CC1 + hydrogen sulfide, S → NN1CCN(S)CC1 + benzene, c1ccccc1
Broken: N-C in NN1CCN(c2ccccc2)CC1 372, S-H in hydrogen sulfide, S 380
Formed: N-S in NN1CCN(S)CC1 265, C-H in benzene, c1ccccc1 471
ΔH = 752 - 736 = 16 kJ/mol